Calculated bond dissociation enthalpy by substituent (isolated molecules, 298.15 K, from a machine-learned potential, ±2 kJ/mol):

substituent: molecule; product; bond dissociation enthalpy (kJ/mol)
- tert-butyl: CC(CN)CCC(C)(C)C; CC([CH]CC(C)(C)C)CN + [H]; 412
- isopropyl: CC(C)CCC(C)CN; CC(C)C[CH]C(C)CN + [H]; 410
- amino: CC(CN)CCN; CC([CH]CN)CN + [H]; 416
- H: CCC(C)CN; C[CH]C(C)CN + [H]; 412
- methoxy: COCCC(C)CN; COC[CH]C(C)CN + [H]; 417
- ethyl: CCCCC(C)CN; CCC[CH]C(C)CN + [H]; 411
- nitro: CC(CN)CC[N+](=O)[O-]; CC([CH]C[N+](=O)[O-])CN + [H]; 416
- aminomethyl: CC(CN)CCCN; CC([CH]CCN)CN + [H]; 407
- dimethylamino: CC(CN)CCN(C)C; CC([CH]CN(C)C)CN + [H]; 409
- acetoxy: CC(=O)OCCC(C)CN; CC(=O)OC[CH]C(C)CN + [H]; 410
- phenyl: CC(CN)CCc1ccccc1; CC([CH]Cc1ccccc1)CN + [H]; 414
- methylsulfonyl: CC(CN)CCS(C)(=O)=O; CC([CH]CS(C)(=O)=O)CN + [H]; 408
- carbamoyl: CC(CN)CCC(N)=O; CC([CH]CC(N)=O)CN + [H]; 403
- hydroxy: CC(CN)CCO; CC([CH]CO)CN + [H]; 412
- benzyl: CC(CN)CCCc1ccccc1; CC([CH]CCc1ccccc1)CN + [H]; 410
- trifluoromethyl: CC(CN)CCC(F)(F)F; CC([CH]CC(F)(F)F)CN + [H]; 418
- acetyl: CC(=O)CCC(C)CN; CC(=O)C[CH]C(C)CN + [H]; 415
- cyclopropyl: CC(CN)CCC1CC1; CC([CH]CC1CC1)CN + [H]; 413
- fluoro: CC(CN)CCF; CC([CH]CF)CN + [H]; 416
- formyl: CC(CN)CCC=O; CC([CH]CC=O)CN + [H]; 413